Computed vibrations (isolated molecules, harmonic)

**FC(F)CO/C=C/C(F)(F)F, C5H5F5O**

Vibrational wavenumbers, cm⁻¹: 38, 44, 90, 103, 130, 205, 219, 306, 389, 427, 444, 460, 558, 581, 586, 597, 724, 816, 910, 942, 987, 1032, 1129, 1141, 1154, 1173, 1178, 1272, 1272, 1299, 1353, 1366, 1383, 1410, 1472, 1507, 1722, 3039, 3096, 3119, 3233, 3234
Zero-point energy: 66.0 kcal/mol
Entropy at 298.15 K (vibrations below 60 cm^-1 counted as 60): 433.8 J/(mol K)
Rotational constants (GHz): 2.873, 0.361, 0.348

**O=[N+]([O-])c1ccc([C@H]2CC[C@H](Cl)C2)cc1, C11H12ClNO2**

Vibrational wavenumbers, cm⁻¹: 31, 34, 49, 64, 129, 155, 181, 244, 304, 329, 347, 371, 418, 457, 527, 528, 586, 626, 647, 667, 710, 734, 770, 800, 837, 850, 868, 869, 926, 930, 952, 970, 985, 996, 1026, 1034, 1076, 1085, 1121, 1134, 1172, 1188, 1199, 1214, 1236, 1281, 1292, 1309, 1318, 1333, 1342, 1348, 1353, 1380, 1387, 1452, 1480, 1492, 1509, 1535, 1584, 1649, 1654, 3036, 3042, 3073, 3079, 3119, 3125, 3129, 3131, 3175, 3187, 3233, 3234
Zero-point energy: 135.3 kcal/mol
Entropy at 298.15 K (vibrations below 60 cm^-1 counted as 60): 480.7 J/(mol K)
Rotational constants (GHz): 1.949, 0.202, 0.193

**CN(C)/C(=C/c1ccc(Cl)cc1)C1CC1, C13H16ClN**

Vibrational wavenumbers, cm⁻¹: 30, 48, 80, 96, 112, 147, 178, 207, 221, 238, 261, 304, 314, 343, 389, 403, 419, 440, 485, 519, 563, 628, 647, 700, 722, 751, 804, 820, 832, 837, 852, 864, 914, 957, 963, 979, 985, 1033, 1061, 1080, 1084, 1095, 1120, 1123, 1125, 1137, 1167, 1180, 1198, 1205, 1226, 1236, 1264, 1308, 1329, 1354, 1361, 1426, 1440, 1449, 1472, 1474, 1497, 1505, 1512, 1514, 1526, 1532, 1607, 1641, 1664, 2966, 2974, 3086, 3094, 3131, 3138, 3144, 3150, 3157, 3176, 3190, 3200, 3210, 3217, 3232, 3245
Zero-point energy: 163.4 kcal/mol
Entropy at 298.15 K (vibrations below 60 cm^-1 counted as 60): 505.8 J/(mol K)
Rotational constants (GHz): 1.302, 0.241, 0.216